Bonds broken and formed, computed (isolated molecules, 298.15 K, bond dissociation enthalpies in kJ/mol, ±2 kJ/mol)

CC(=O)OCC(C)OC(C)=O + OO -> CC(=O)OO + CC(=O)OCC(C)O; broken O-C in CC(=O)OCC(C)OC(C)=O 380.8, O-O in OO 209.5; formed O-O in CC(=O)OO 191.6, C-O in CC(=O)OCC(C)O 404.8; ΔH 590.3 - 596.4 = -6.1 kJ/mol